Calculated enthalpies of isomers (gas phase, 298.15 K)

**C10H9F2NO4 (±3 kJ/mol)**

isomer: enthalpy above the lowest of these (kJ/mol)
O=C(O)[C@H](CC(F)F)c1ccc([N+](=O)[O-])cc1: 0.0
O=C(O)[C@H](Cc1ccc([N+](=O)[O-])cc1)C(F)F: 3.0
O=C(Cc1ccc([N+](=O)[O-])cc1)OCC(F)F: 49.4

**C6H10N2O (±0.8 kJ/mol)**

C=CC[C@H]1NC(=O)[C@H]1N: 0.9
C=CC[C@H]1NC(=O)[C@@H]1N: 0.0

**C12H15NO3 (±1.1 kJ/mol)**

COC/C=N\OC(=O)Cc1ccc(C)cc1: 2.9
COC/C=N/OC(=O)Cc1ccc(C)cc1: 0.0

**C13H22N4O (±3 kJ/mol)**

CC(C)N1CCC[C@H]([C@@H](O)c2cncnn2)CC1: 0.0
C[C@H](CC(C)(C)c1nnon1)[C@H]1C[C@H]2NCC[C@@H]12: 134.7

**C6H9FN2O2 (±0.9 kJ/mol)**

CN(C)[C@H]1C(=O)NC(=O)[C@H]1F: 10.3
CN(C)[C@H]1C(=O)NC(=O)[C@@H]1F: 0.0

**C8H15NO2 (±2 kJ/mol)**

COCCN(C=O)CC1CC1: 120.1
CCN1CC[C@H](C(=O)OC)C1: 0.0

**C10H18O (±2 kJ/mol)**

CC[C@H]1CC[C@H](C(C)C)C1=O: 0.0
CC(C)[C@H]1C=CCC[C@@H]1CO: 71.4
C=C[C@H](O/C=C\CC)C(C)C: 163.3
C=C(C)CC(=O)CC(C)(C)C: 56.6
C=CC[C@H]1CC[C@H](COC)C1: 136.3
CC(C)/C=C/C(=O)CC(C)C: 56.4

**C10H11NO (±2 kJ/mol)**

CC(=O)/N=C/Cc1ccccc1: 23.7
CC(=O)/N=C/c1ccc(C)cc1: 0.0
Cc1ccc(/C=N/CC=O)cc1: 66.0